**Conformers, computed (gas phase, atoms numbered as in the SMILES, hydrogens last, from a machine-learned potential, ±0.4 kJ/mol)**

**CCCNC(=O)OCN(C)C**

conformer: shape | relative energy (kJ/mol)
- 1: C1-C2-C3-N4 63°; C2-C3-N4-C5 80°; C3-N4-C5-O6 8°; N4-C5-O7-C8 -174°; C5-O7-C8-N9 99° | 0.00
- 2: C1-C2-C3-N4 -180°; C2-C3-N4-C5 80°; C3-N4-C5-O6 10°; N4-C5-O7-C8 -178°; C5-O7-C8-N9 179° | 3.55
- 3: C1-C2-C3-N4 -62°; C2-C3-N4-C5 -79°; C3-N4-C5-O6 -8°; N4-C5-O7-C8 178°; C5-O7-C8-N9 -180° | 3.83
- 4: C1-C2-C3-N4 61°; C2-C3-N4-C5 76°; C3-N4-C5-O6 -171°; N4-C5-O7-C8 -178°; C5-O7-C8-N9 101° | 4.34
- 5: C1-C2-C3-N4 178°; C2-C3-N4-C5 162°; C3-N4-C5-O6 -10°; N4-C5-O7-C8 179°; C5-O7-C8-N9 180° | 6.63

**CCCNC(=O)OCO**

- 1: C1-C2-C3-N4 -63°; C2-C3-N4-C5 99°; C3-N4-C5-O6 8°; N4-C5-O7-C8 -178°; C5-O7-C8-O9 -67°; hydrogen bond O9-H···O6 2.16 Å | 0.00
- 2: C1-C2-C3-N4 -180°; C2-C3-N4-C5 79°; C3-N4-C5-O6 8°; N4-C5-O7-C8 -177°; C5-O7-C8-O9 -68°; hydrogen bond O9-H···O6 2.17 Å | 0.15
- 3: C1-C2-C3-N4 62°; C2-C3-N4-C5 79°; C3-N4-C5-O6 6°; N4-C5-O7-C8 -177°; C5-O7-C8-O9 -68°; hydrogen bond O9-H···O6 2.17 Å | 0.33
- 4: C1-C2-C3-N4 65°; C2-C3-N4-C5 165°; C3-N4-C5-O6 -8°; N4-C5-O7-C8 177°; C5-O7-C8-O9 68°; hydrogen bond O9-H···O6 2.17 Å | 4.55
- 5: C1-C2-C3-N4 179°; C2-C3-N4-C5 78°; C3-N4-C5-O6 -170°; N4-C5-O7-C8 177°; C5-O7-C8-O9 67°; hydrogen bond O9-H···O6 2.15 Å | 5.15

**CCCNC(=O)OCOC(C)=O**

- 1: C1-C2-C3-N4 -62°; C2-C3-N4-C5 100°; C3-N4-C5-O6 6°; N4-C5-O7-C8 -174°; C5-O7-C8-O9 85° | 0.00
- 2: C1-C2-C3-N4 62°; C2-C3-N4-C5 78°; C3-N4-C5-O6 7°; N4-C5-O7-C8 -174°; C5-O7-C8-O9 84° | 0.08
- 3: C1-C2-C3-N4 -179°; C2-C3-N4-C5 -156°; C3-N4-C5-O6 5°; N4-C5-O7-C8 175°; C5-O7-C8-O9 -84° | 2.75
- 4: C1-C2-C3-N4 -179°; C2-C3-N4-C5 82°; C3-N4-C5-O6 8°; N4-C5-O7-C8 178°; C5-O7-C8-O9 -83° | 3.88
- 5: C1-C2-C3-N4 63°; C2-C3-N4-C5 80°; C3-N4-C5-O6 7°; N4-C5-O7-C8 176°; C5-O7-C8-O9 -82° | 4.02

**CCCNC(=O)OCS(C)(=O)=O**

- 1: C1-C2-C3-N4 61°; C2-C3-N4-C5 77°; C3-N4-C5-O6 6°; N4-C5-O7-C8 179°; C5-O7-C8-S9 -96° | 0.00
- 2: C1-C2-C3-N4 63°; C2-C3-N4-C5 -101°; C3-N4-C5-O6 -6°; N4-C5-O7-C8 178°; C5-O7-C8-S9 -98° | 0.28
- 3: C1-C2-C3-N4 179°; C2-C3-N4-C5 -83°; C3-N4-C5-O6 -8°; N4-C5-O7-C8 179°; C5-O7-C8-S9 92° | 0.28
- 4: C1-C2-C3-N4 63°; C2-C3-N4-C5 83°; C3-N4-C5-O6 7°; N4-C5-O7-C8 -177°; C5-O7-C8-S9 98° | 0.49
- 5: C1-C2-C3-N4 -178°; C2-C3-N4-C5 84°; C3-N4-C5-O6 0°; N4-C5-O7-C8 -175°; C5-O7-C8-S9 78° | 1.67

**CCCNC(=O)OC[N+](=O)[O-]**

- 1: C1-C2-C3-N4 60°; C2-C3-N4-C5 75°; C3-N4-C5-O6 10°; N4-C5-O7-C8 170°; C5-O7-C8-N9 -80° | 0.00
- 2: C1-C2-C3-N4 -178°; C2-C3-N4-C5 81°; C3-N4-C5-O6 2°; N4-C5-O7-C8 -173°; C5-O7-C8-N9 81° | 1.85
- 3: C1-C2-C3-N4 -63°; C2-C3-N4-C5 101°; C3-N4-C5-O6 0°; N4-C5-O7-C8 -173°; C5-O7-C8-N9 81° | 1.86
- 4: C1-C2-C3-N4 63°; C2-C3-N4-C5 83°; C3-N4-C5-O6 0°; N4-C5-O7-C8 -172°; C5-O7-C8-N9 81° | 2.02
- 5: C1-C2-C3-N4 179°; C2-C3-N4-C5 155°; C3-N4-C5-O6 -7°; N4-C5-O7-C8 -172°; C5-O7-C8-N9 81° | 3.61

**CCCNC(=O)OCc1ccccc1**

- 1: C1-C2-C3-N4 62°; C2-C3-N4-C5 76°; C3-N4-C5-O6 8°; N4-C5-O7-C8 176°; C5-O7-C8-C9 -86° | 0.00
- 2: C1-C2-C3-N4 -178°; C2-C3-N4-C5 78°; C3-N4-C5-O6 9°; N4-C5-O7-C8 176°; C5-O7-C8-C9 -87° | 0.00
- 3: C1-C2-C3-N4 -179°; C2-C3-N4-C5 77°; C3-N4-C5-O6 11°; N4-C5-O7-C8 175°; C5-O7-C8-C9 -84° | 0.04
- 4: C1-C2-C3-N4 -62°; C2-C3-N4-C5 101°; C3-N4-C5-O6 6°; N4-C5-O7-C8 -174°; C5-O7-C8-C9 86° | 0.75
- 5: C1-C2-C3-N4 63°; C2-C3-N4-C5 79°; C3-N4-C5-O6 6°; N4-C5-O7-C8 -175°; C5-O7-C8-C9 88° | 0.76